Computed conformers (isolated molecules, atoms numbered as in the SMILES, hydrogens last, ±0.4 kJ/mol)

**OCC/C(=N/[C@H]1CC[C@@H](S)O1)[C@H]1CCC[C@@](F)(S)[C@H](C#CF)C1**

conformer: shape | relative energy (kJ/mol)
1: H24-O1-C2-C3 -58°; O1-C2-C3-C4 66°; C2-C3-C4-N5 -17°; C4-N5-C6-C7 -179°; C8-C9-S10-H35 46°; hydrogen bond O1-H···N5 2.03 Å | 0.00
2: H24-O1-C2-C3 67°; O1-C2-C3-C4 -61°; C2-C3-C4-N5 -6°; C4-N5-C6-C7 90°; C8-C9-S10-H35 54°; hydrogen bond O1-H···N5 2.18 Å | 7.75
3: H24-O1-C2-C3 -68°; O1-C2-C3-C4 65°; C2-C3-C4-N5 -4°; C4-N5-C6-C7 80°; C8-C9-S10-H35 171°; hydrogen bond O1-H···N5 2.16 Å | 7.95
4: H24-O1-C2-C3 64°; O1-C2-C3-C4 -65°; C2-C3-C4-N5 9°; C4-N5-C6-C7 -71°; C8-C9-S10-H35 52°; hydrogen bond O1-H···N5 2.08 Å | 13.48
5: H24-O1-C2-C3 -62°; O1-C2-C3-C4 178°; C2-C3-C4-N5 -110°; C4-N5-C6-C7 -176°; C8-C9-S10-H35 55° | 26.16

**CC(=O)N[C@H](Cl)C[SiH3]**

1: C1-C2-N4-C5 173°; C2-N4-C5-Cl6 -85°; N4-C5-C7-Si8 -180° | 0.00
2: C1-C2-N4-C5 173°; C2-N4-C5-Cl6 -86°; N4-C5-C7-Si8 65° | 0.03
3: C1-C2-N4-C5 176°; C2-N4-C5-Cl6 -135°; N4-C5-C7-Si8 -64° | 1.54
4: C1-C2-N4-C5 -17°; C2-N4-C5-Cl6 -73°; N4-C5-C7-Si8 -58° | 2.34
5: C1-C2-N4-C5 -15°; C2-N4-C5-Cl6 -74°; N4-C5-C7-Si8 180° | 4.07